# Geometry (calculated, isolated molecules, Å, at the energy minimum)

## c1c[nH]c(CN[C@@]23CCCO[C@@H]2CCC3)c1, C13H20N2O

36
c1c[nH]c(CN[C@@]23CCCO[C@@H]2CCC3)c1 C13H20N2O
H 3.8515 0.6812 -0.9381
H -4.7728 -1.6603 -2.5340
O 0.3150 -1.4793 0.8476
H 3.7106 1.1383 0.7412
C -3.1525 -0.1151 -2.4298
H 0.8574 -0.8667 -0.9681
H -0.3478 -1.9286 2.6882
H -0.0569 0.4108 3.6034
H -1.2814 1.1440 0.3592
H 1.7672 1.1513 2.1403
C -2.0000 -0.0868 -1.6768
C 0.7479 0.9051 0.2581
H -1.1778 0.3289 2.2582
H 3.0375 -1.4701 -0.3570
H -3.4615 0.6505 -3.1212
C -3.8374 -1.3226 -2.1238
C 0.7450 1.2096 1.7587
H 0.4038 2.2360 1.8984
C -0.1256 0.2226 2.5309
C -0.9141 0.9394 -1.6308
H 2.8416 -0.9304 1.2939
H -3.2482 -2.9221 -0.6852
C -3.0832 -1.9856 -1.1873
C 0.3224 -1.1967 2.2429
H 1.3234 -1.3650 2.6519
H 2.0306 2.6219 -0.1037
H -0.0260 0.5790 -2.1545
N -0.5300 1.3585 -0.2801
H -1.2653 1.8039 -2.1963
H -1.2567 -1.4629 -0.2441
H 1.7544 1.6031 -1.5060
C 1.9307 1.5871 -0.4294
C 1.0968 -0.5855 0.0588
N -1.9704 -1.2334 -0.9248
C 3.1594 0.7209 -0.0999
C 2.6123 -0.6811 0.2594

Rotational constants (GHz): 0.970, 0.379, 0.337

## CS(=O)(=O)[C@@H]1CN[C@@H]2CCOC[C@H]12, C8H15NO3S

28
CS(=O)(=O)[C@@H]1CN[C@@H]2CCOC[C@H]12 C8H15NO3S
H -0.5343 -2.2776 -0.1994
N -1.3881 -0.8525 1.1456
H 0.5298 2.7256 -3.2854
O -0.3693 2.8086 -0.5829
H 2.2134 -1.4649 2.9546
C 0.3981 -0.3440 -0.2705
C 1.4396 -1.0344 2.3232
H 0.7369 -0.4784 2.9512
H -1.1826 -0.3866 -1.7308
H 0.2404 0.9806 -3.5125
S -0.7932 1.8801 -1.5909
O 2.0959 -0.1414 1.4383
H -2.8973 -0.0684 -0.1682
C 0.4941 1.7557 -2.7946
C -1.9149 0.1773 0.2326
H -2.0983 -1.5249 1.3930
H 0.4558 1.1089 1.3407
C -0.8709 0.2448 -0.8965
H 1.7134 1.3434 0.1313
C 1.1531 0.5894 0.6779
C 0.7110 -2.1115 1.5427
H 1.4436 -2.7326 1.0238
H 1.0877 -0.7234 -1.0257
H -1.9895 1.1363 0.7463
C -0.2318 -1.5008 0.5172
H 1.4380 1.5482 -2.2982
H 0.1496 -2.7572 2.2213
O -2.0300 2.0997 -2.2843

Rotational constants (GHz): 1.465, 0.501, 0.438

## CS(=O)(=O)[C@@H]1CN[C@H]2CCOC[C@@H]21, C8H15NO3S

28
CS(=O)(=O)[C@@H]1CN[C@H]2CCOC[C@@H]21 C8H15NO3S
H -1.6156 -3.0915 -2.0214
C 1.2496 2.7701 0.7152
H -1.2856 -1.6355 1.1776
H 1.8514 -0.0938 -0.3027
H 1.4479 -1.0765 1.9406
O -2.3669 0.0097 -0.5606
H -0.3762 1.8049 -1.1132
S -1.5259 -0.8235 -1.3751
H 0.1226 -2.6945 1.0430
N 0.4803 -0.7784 1.8689
H 1.0929 1.9135 2.6924
C 1.3665 1.5957 1.6858
H 0.5476 -1.8131 -1.1500
O 1.5488 2.4005 -0.6207
H -0.5828 0.8656 1.2122
H 0.9336 1.2568 -2.1711
C 0.7915 0.1803 -0.2742
H 2.4006 1.2411 1.7050
O -1.2047 -0.4162 -2.7135
C 0.6505 1.4255 -1.1364
H 0.2334 3.1809 0.7625
C 0.4523 0.5079 1.1790
H -2.4691 -2.7976 -0.4660
C -0.2228 -1.6689 0.9367
C -2.2700 -2.4249 -1.4666
H 1.9514 3.5605 0.9695
H -3.2030 -2.2784 -2.0059
C 0.0016 -1.1201 -0.5110

Rotational constants (GHz): 1.303, 0.559, 0.451

## C=C[C@@H](CF)S/C=C/Cl, C6H8ClFS

17
C=C[C@@H](CF)S/C=C/Cl C6H8ClFS
C 0.0830 -1.0364 -1.3611
S 1.0973 -0.8893 1.1629
C 1.2140 0.8471 0.9666
F -0.9203 -1.4703 -2.2148
H -1.8824 -0.7490 1.5297
C 2.3992 1.4302 0.7950
H 0.9832 -1.6056 -1.5827
C -0.3288 -1.2550 0.0786
H -0.4817 -2.3241 0.2422
H -1.8826 0.6991 -1.1769
H 0.2659 0.0192 -1.5628
C -1.5407 -0.5027 0.5315
H 0.3071 1.4299 1.0676
Cl 2.5741 3.1449 0.7770
H -3.0348 0.9414 0.2425
H 3.3242 0.8873 0.6765
C -2.1766 0.4332 -0.1718

Rotational constants (GHz): 1.775, 0.533, 0.509